**Geometry, calculated (isolated molecules, Å, at the energy minimum)**

41
C11H17BF2N4O5S
N 0.96 1.01 -0.86
H -1.56 2.19 -1.32
C -0.40 0.50 -0.64
C -2.72 0.40 -1.79
O -4.02 0.88 0.27
H -0.36 -0.57 -0.87
H -2.80 2.54 0.04
O 1.89 -1.26 0.61
H 0.92 2.03 -0.84
F 1.50 -1.75 2.74
H -4.28 -0.73 -0.86
H -2.20 0.70 2.40
O 1.33 0.74 -2.22
C -3.44 -0.12 -0.55
C -1.92 1.22 1.49
H -3.67 2.38 1.54
H -0.90 1.17 -2.57
O -0.83 -1.71 1.27
O 4.04 -1.68 1.56
N 3.15 -1.63 -2.07
C 1.33 -0.80 1.77
N 5.35 -2.67 -2.28
B 3.21 -1.60 0.51
C -0.61 1.96 1.54
H 4.92 -1.96 1.30
H -0.42 -0.31 2.74
H -0.54 2.83 0.90
S 4.14 -2.11 -3.26
H -2.52 -0.48 -2.41
H -3.41 1.02 -2.36
C -3.10 1.83 0.80
C -0.67 0.62 0.85
H -0.59 -2.43 1.86
H -2.77 -0.75 0.04
N 5.00 -2.49 -1.05
C 3.76 -1.91 -0.93
C -1.40 1.15 -1.60
C -0.17 -0.54 1.70
F 1.98 0.29 2.20
H -0.07 2.05 2.47
H 1.90 -0.03 -2.14
SMILES: ON[C@@H]1CCCOC[C@@H]2C[C@@]21[C@@H](O)C(F)(F)OB(O)c1nnsn1

41
C11H17BF2N4O5S
H -0.97 2.05 -0.95
C -0.51 -1.75 -1.72
F -1.42 -2.23 1.18
O -2.44 0.95 -0.06
H 1.44 -1.71 -2.63
O 0.66 2.89 -0.34
C 1.81 -2.04 0.06
C -0.03 1.91 2.78
H -3.13 0.64 3.04
C -1.02 -0.59 -2.51
N 0.01 1.91 -1.17
H -1.25 -2.48 -1.41
H 1.80 0.10 -2.20
H -2.72 -1.01 -0.69
H 2.35 1.23 -1.01
H 0.90 -1.77 0.60
C -1.83 -0.96 1.22
H 0.59 -3.23 -2.73
C 2.56 -0.79 -0.34
N -0.17 3.20 3.03
F -3.10 -0.99 1.77
O 1.51 -2.95 -0.99
H 0.43 0.62 0.44
H 2.89 -0.33 0.60
C 1.81 0.29 -1.13
S 1.31 3.83 2.98
O -2.45 1.31 3.14
O -0.99 -0.27 2.02
C -0.71 -0.40 -1.05
H 1.14 3.42 -0.97
C 0.81 -2.39 -2.07
H -0.32 -0.13 -3.20
C -1.97 -0.38 -0.19
B -1.26 0.94 2.64
H -2.05 -0.57 -2.83
H -3.36 0.92 0.24
N 1.26 1.46 2.58
N 2.12 2.42 2.67
H 3.47 -1.07 -0.89
C 0.39 0.58 -0.65
H 2.43 -2.62 0.75
SMILES: ON[C@@H]1CCCOC[C@@H]2C[C@@]21[C@H](O)C(F)(F)OB(O)c1nnsn1

41
C11H17BF2N4O5S
C 1.46 0.86 -1.93
C -0.35 -0.11 0.40
H 3.47 -2.03 0.60
H 0.00 3.77 -2.08
H 0.08 2.92 0.27
F -1.16 -0.27 2.63
C 1.67 0.57 1.89
H -2.00 -2.14 0.91
O -2.97 -2.10 0.99
H -0.78 0.22 -0.55
C 1.04 0.53 0.51
C 1.31 1.56 -0.57
H 1.12 0.05 2.66
H 2.25 2.07 -0.34
N -5.86 -1.62 0.76
O 0.71 3.64 -1.44
O -2.65 0.30 1.10
H 3.17 0.30 0.39
H 3.01 -0.00 -3.14
N 0.22 2.53 -0.66
H 2.19 1.46 2.22
H 3.53 0.35 -1.53
H 1.87 -2.29 1.31
H 1.95 -1.99 -2.67
C 2.32 -0.23 0.80
S -7.10 0.43 0.94
O -0.39 -1.52 0.50
C -1.35 0.39 1.46
H 0.23 -1.86 -0.16
O 1.86 -2.04 -0.69
B -3.42 -0.85 1.03
H 1.52 1.65 -2.68
F -1.12 1.69 1.73
N -5.50 0.62 1.07
H 3.53 -2.02 -1.88
C 2.42 -1.71 0.58
C 2.69 -0.05 -2.09
C 2.53 -1.56 -1.85
H 0.55 0.29 -2.15
N -7.08 -1.21 0.72
C -4.97 -0.59 0.95
SMILES: ON[C@@H]1CCCOC[C@@H]2C[C@]21[C@@H](O)C(F)(F)OB(O)c1nnsn1

34
C12H13F5N2OS
H 1.43 -2.17 -1.28
C -2.23 0.16 -1.63
F 0.18 1.24 -3.39
H 0.88 2.76 -2.30
C 0.05 2.06 -2.31
F 1.75 -3.17 0.42
C -3.10 -0.92 -1.55
C 0.01 1.24 -1.04
C 1.63 -1.98 -0.23
H 1.02 0.84 -0.94
F -1.16 -3.23 0.41
C -0.60 -1.07 -0.34
H 3.39 2.73 1.81
O 2.69 2.62 1.15
C 0.67 1.59 1.73
H -4.07 -0.85 -2.03
H 1.69 -1.08 2.11
H -1.03 0.31 2.03
F 2.86 -1.40 -0.11
S -0.24 2.40 0.34
H 0.13 0.29 3.35
N 2.09 1.39 1.55
C 0.03 0.29 2.26
F -1.10 2.78 -2.49
N 0.66 -1.13 0.32
C 0.65 -1.02 1.78
H 0.55 2.37 2.48
H 0.11 -1.85 2.23
H 2.26 0.75 0.78
H -3.42 -2.92 -0.79
H -2.52 1.05 -2.16
C -2.76 -2.07 -0.87
C -1.51 -2.12 -0.27
C -0.97 0.09 -1.03
SMILES: ON[C@@H]1CCN(C(F)F)c2c(F)cccc2[C@@H](C(F)F)S1

34
C12H13F5N2OS
H -1.08 -1.96 4.34
F -1.23 3.41 -1.07
F 3.66 0.19 0.54
O -1.44 -1.11 4.07
H -1.67 -1.22 -0.24
H 2.93 -0.49 2.26
C 2.82 -0.65 1.19
N -0.56 1.32 -0.34
F -1.03 1.33 -3.07
C -0.08 0.51 -2.61
C 0.18 0.51 -1.24
C -1.18 -0.64 1.79
C -0.31 2.70 -0.35
F 3.23 -1.92 0.91
C -1.94 0.92 -0.07
C -2.00 -0.49 0.50
C 1.39 -0.40 0.74
H 0.36 -0.26 -4.55
C 1.86 -1.19 -1.64
H 1.12 0.57 1.17
C 1.17 -0.36 -0.75
H 2.61 -1.86 -1.27
S 0.34 -1.63 1.57
H 0.68 2.91 -0.75
H -2.89 -0.96 2.80
H -3.05 -0.72 0.71
H -0.89 0.33 2.18
C 1.58 -1.15 -3.00
H -2.56 0.98 -0.98
N -1.97 -1.38 2.77
H 2.12 -1.79 -3.67
H -2.34 1.63 0.65
F -0.40 3.19 0.91
C 0.60 -0.30 -3.50
SMILES: ON[C@@H]1CCN(C(F)F)c2c(F)cccc2[C@H](C(F)F)S1

29
C7H16N4OS
H -2.25 -0.30 -1.91
N 2.51 0.50 0.38
H -0.64 -2.06 -1.72
H 1.45 2.07 -1.40
H 1.52 -1.44 -0.57
N 1.22 2.22 -0.42
H -0.06 -3.05 0.49
H -0.89 1.58 -1.71
N -2.41 0.14 0.14
C -1.62 -0.31 -1.01
C -0.24 -1.97 0.39
C 2.44 1.96 0.34
H -2.66 1.11 -0.03
C 1.17 0.07 0.70
H -0.41 1.57 0.72
C 0.29 1.16 -0.01
S 0.76 0.23 2.51
H 3.17 0.15 1.05
H -3.75 -0.92 0.97
H 3.31 2.38 -0.16
H 0.22 0.25 -1.95
H 1.56 -0.78 2.88
H 2.33 2.39 1.34
H -2.03 -2.38 -0.70
H -0.73 -1.64 1.31
N 1.06 -1.32 0.33
O -3.67 -0.54 0.09
C -1.15 -1.75 -0.80
C -0.49 0.69 -1.24
SMILES: ON[C@@H]1CCN[C@@]2(S)NCN[C@H]2C1